One bond to hydrogen stretched or pressed, computed positions (bohr) and forces (hartree/bohr, ±0.00018). Atoms in the order of the SMILES, hydrogens last

| molecule | bond | relaxed length (bohr) | length (bohr) | force on H, away from its neighbour (hartree/bohr) | energy above the relaxed shape (hartree) |
| --- | --- | --- | --- | --- | --- |
| C=C[C@@H]1C=C[C@@H](C(N)=O)C=C1 | C10–H21 | 2.045 | 1.881 | 0.0758 | 0.0057 |

C=C[C@@H]1C=C[C@@H](C(N)=O)C=C1:

atom x y z Fx Fy Fz
C1 -3.595 -5.825 1.855 0.0005 0.0002 -0.0005
C2 -3.043 -3.372 1.760 0.0003 -0.0003 -0.0002
C3 -0.900 -2.266 0.240 -0.0006 -0.0004 -0.0004
C4 0.968 -1.012 1.971 0.0005 0.0001 0.0006
C5 1.587 1.429 1.858 0.0000 0.0002 -0.0001
C6 0.559 3.224 -0.075 0.0007 -0.0006 0.0011
C7 2.598 4.471 -1.710 -0.0001 -0.0014 0.0005
N8 4.731 3.090 -2.049 0.0005 0.0008 -0.0007
O9 2.274 6.532 -2.667 -0.0001 0.0010 -0.0005
C10 -1.298 1.979 -1.827 0.0293 -0.0430 0.0511
C11 -1.907 -0.461 -1.708 0.0006 -0.0009 0.0010
H12 -2.495 -7.197 0.808 -0.0002 0.0001 0.0002
H13 -5.154 -6.522 2.972 -0.0003 -0.0002 0.0002
H14 -4.166 -2.021 2.816 -0.0002 0.0002 0.0002
H15 0.033 -3.845 -0.722 0.0000 0.0001 0.0000
H16 1.783 -2.192 3.434 -0.0002 0.0001 -0.0003
H17 2.913 2.194 3.218 0.0000 0.0000 0.0001
H18 -0.366 4.817 0.860 -0.0001 0.0001 0.0001
H19 6.007 3.715 -3.307 -0.0003 -0.0001 0.0003
H20 4.840 1.310 -1.411 -0.0001 -0.0005 0.0003
H21 -2.049 3.082 -3.153 -0.0305 0.0444 -0.0534
H22 -3.253 -1.230 -3.047 0.0002 0.0002 0.0002